Reaction enthalpies from bond strengths (calculated, isolated molecules, 298.15 K, bond dissociation enthalpies in kJ/mol, machine-learned potential, ±1.9 kJ/mol)

CC(C)(O)CO + bromine (BrBr) -> CC(O)(Br)CO + bromomethane (CBr)
Broken: C-C in CC(C)(O)CO 357.9, Br-Br in bromine (BrBr) 192.5
Formed: C-Br in CC(O)(Br)CO 296.9, C-Br in bromomethane (CBr) 293.5
ΔH = 550.4 - 590.4 = -40.0 kJ/mol